Geometry, calculated (isolated molecules, Å, at the energy minimum)

30
C12H15NO2
C -3.7485 1.2169 -0.9602
C -2.5309 -0.6220 -2.6544
C -0.9331 0.4700 1.0462
H -0.8345 -0.4916 -1.3361
H 1.5297 0.8999 -0.4237
O 2.3825 0.1052 1.9343
H 5.6173 -1.8520 1.4649
C 0.1186 0.9753 1.6850
H 4.4630 -0.8903 2.5541
C -1.8451 -0.1622 -1.5328
H -1.1567 -0.5917 1.0267
H -2.0492 -1.3291 -3.3144
C 4.6801 -1.3304 1.5926
N 2.3993 0.3862 -0.4636
H -4.1997 1.9299 -0.2861
H 4.0382 -1.6632 -0.3816
O -1.8463 1.2708 0.4222
C 3.8177 -1.2290 0.5852
H 0.3040 2.0415 1.6541
C -4.4157 0.7564 -2.0857
C -2.4676 0.7494 -0.6886
H 3.1573 1.0558 -0.4306
H -4.3370 -0.5277 -3.8078
H 0.6730 -0.9204 2.4848
H 1.1593 0.4577 3.4773
H -5.4121 1.1169 -2.2976
C -3.8130 -0.1690 -2.9343
C 1.0611 0.1039 2.4522
H 1.6882 -1.2438 0.5593
C 2.5001 -0.5135 0.6590
SMILES: C=C[C@H](N)OC/C=C/Oc1ccccc1